Calculated vibrations (isolated molecules, harmonic)

COC(=O)c1ncccc1C=O, C8H7NO3

Frequencies (harmonic, cm-1): 36, 84, 95, 127, 162, 197, 221, 274, 320, 361, 380, 442, 472, 560, 635, 715, 727, 812, 830, 838, 864, 983, 1004, 1011, 1027, 1076, 1110, 1160, 1185, 1206, 1230, 1276, 1299, 1345, 1425, 1468, 1484, 1489, 1497, 1506, 1614, 1629, 1743, 1772, 3053, 3068, 3151, 3181, 3187, 3204, 3217
Zero-point energy: 369 kJ/mol
Entropy at 298.15 K (vibrations below 60 cm^-1 counted as 60): 431.2 J/(mol K)
Rotational constants (GHz): 1.410, 0.776, 0.516

COC(=O)c1ncccc1NC(C)=O, C9H10N2O3

Frequencies (harmonic, cm-1): 26, 33, 73, 78, 111, 133, 166, 179, 207, 286, 286, 322, 381, 411, 447, 507, 544, 563, 603, 653, 719, 722, 784, 826, 836, 846, 869, 963, 971, 1009, 1016, 1022, 1060, 1083, 1128, 1165, 1184, 1220, 1248, 1264, 1294, 1328, 1361, 1405, 1446, 1479, 1486, 1493, 1496, 1498, 1506, 1562, 1628, 1636, 1734, 1763, 3055, 3067, 3129, 3149, 3171, 3181, 3185, 3206, 3258, 3495
Zero-point energy: 490 kJ/mol
Entropy at 298.15 K (vibrations below 60 cm^-1 counted as 60): 484.1 J/(mol K)
Rotational constants (GHz): 0.939, 0.546, 0.347

COC(=O)c1ncccc1P(C)C, C9H12NO2P

Frequencies (harmonic, cm-1): 25, 81, 92, 111, 134, 162, 180, 191, 224, 235, 283, 285, 293, 339, 360, 419, 436, 494, 550, 650, 690, 722, 726, 750, 807, 832, 834, 854, 884, 922, 967, 968, 1004, 1012, 1062, 1100, 1157, 1174, 1185, 1224, 1242, 1292, 1309, 1327, 1351, 1446, 1466, 1470, 1473, 1484, 1487, 1490, 1497, 1507, 1599, 1614, 1768, 3024, 3032, 3066, 3109, 3114, 3124, 3147, 3164, 3178, 3183, 3200, 3216
Zero-point energy: 519 kJ/mol
Entropy at 298.15 K (vibrations below 60 cm^-1 counted as 60): 483.5 J/(mol K)
Rotational constants (GHz): 0.904, 0.628, 0.405

COCc1cccnc1-c1cccs1, C11H11NOS

Frequencies (harmonic, cm-1): 42, 83, 84, 106, 142, 150, 209, 230, 288, 309, 388, 415, 447, 481, 496, 555, 609, 630, 640, 700, 723, 766, 792, 802, 853, 875, 878, 936, 943, 972, 990, 996, 1008, 1078, 1090, 1102, 1132, 1146, 1184, 1212, 1215, 1250, 1269, 1293, 1308, 1333, 1395, 1403, 1459, 1476, 1483, 1485, 1498, 1503, 1519, 1571, 1609, 1634, 2998, 3003, 3064, 3108, 3145, 3171, 3175, 3213, 3218, 3238, 3248
Zero-point energy: 519 kJ/mol
Entropy at 298.15 K (vibrations below 60 cm^-1 counted as 60): 461.8 J/(mol K)
Rotational constants (GHz): 0.903, 0.527, 0.351

COCc1cccnc1C1CCC1, C11H15NO

Frequencies (harmonic, cm-1): 15, 65, 80, 100, 121, 142, 214, 228, 270, 303, 347, 427, 440, 487, 544, 574, 636, 651, 746, 772, 805, 810, 852, 902, 934, 940, 946, 956, 967, 995, 1013, 1030, 1045, 1076, 1107, 1142, 1153, 1184, 1195, 1206, 1217, 1244, 1251, 1257, 1260, 1264, 1280, 1282, 1310, 1323, 1393, 1400, 1475, 1480, 1482, 1490, 1491, 1498, 1505, 1516, 1518, 1618, 1637, 2994, 2998, 3061, 3064, 3066, 3073, 3096, 3104, 3119, 3130, 3142, 3143, 3169, 3173, 3209
Zero-point energy: 635 kJ/mol
Entropy at 298.15 K (vibrations below 60 cm^-1 counted as 60): 459.5 J/(mol K)
Rotational constants (GHz): 0.986, 0.737, 0.486

COCc1cccnc1P(C)C, C9H14NOP

Frequencies (harmonic, cm-1): 50, 58, 86, 105, 124, 174, 191, 203, 224, 234, 250, 297, 325, 336, 411, 426, 476, 534, 633, 683, 702, 731, 770, 808, 835, 869, 888, 921, 962, 975, 988, 998, 1016, 1076, 1107, 1148, 1158, 1184, 1226, 1232, 1244, 1270, 1298, 1306, 1324, 1418, 1449, 1460, 1470, 1472, 1476, 1485, 1488, 1500, 1507, 1518, 1606, 1631, 2987, 2999, 3027, 3030, 3037, 3059, 3117, 3124, 3140, 3141, 3143, 3169, 3178, 3208
Zero-point energy: 566 kJ/mol
Entropy at 298.15 K (vibrations below 60 cm^-1 counted as 60): 479.2 J/(mol K)
Rotational constants (GHz): 0.934, 0.806, 0.487